Calculated positions (Å), molecules relaxed and distorted. Atoms in the order of the SMILES, hydrogens last

**CC#CC/C=C/C1CCC1**

11.200 eV higher:
atom x y z
C1 3.786 -0.564 2.303
C2 2.580 -0.011 2.431
C3 1.468 0.435 2.518
C4 -0.193 0.989 2.440
C5 -0.988 0.926 1.237
C6 -0.557 0.250 -0.074
C7 -1.259 0.137 -1.054
C8 -0.822 0.551 -2.544
C9 -1.595 -0.677 -3.042
C10 -1.523 -1.375 -1.624
H11 4.170 -0.605 1.212
H12 3.731 -1.553 2.671
H13 4.490 0.135 2.688
H14 -0.621 0.457 3.357
H15 0.018 2.172 2.889
H16 -2.159 1.329 1.403
H17 0.276 -0.027 0.227
H18 -2.498 0.619 -0.941
H19 0.311 0.563 -2.476
H20 -1.013 1.437 -2.667
H21 -1.069 -1.111 -3.997
H22 -2.694 -0.328 -3.457
H23 -1.006 -1.940 -1.439
H24 -2.396 -1.921 -1.427

Relaxed:
atom x y z
C1 3.691 -0.555 2.225
C2 2.341 -0.007 2.316
C3 1.228 0.450 2.401
C4 -0.123 1.002 2.500
C5 -0.958 0.850 1.257
C6 -0.570 0.262 0.126
C7 -1.421 0.127 -1.083
C8 -0.863 0.608 -2.448
C9 -1.572 -0.591 -3.112
C10 -1.588 -1.273 -1.728
H11 4.026 -0.587 1.189
H12 3.726 -1.567 2.624
H13 4.392 0.057 2.788
H14 -0.641 0.528 3.338
H15 -0.055 2.063 2.756
H16 -1.958 1.264 1.323
H17 0.433 -0.153 0.067
H18 -2.402 0.572 -0.910
H19 0.220 0.488 -2.476
H20 -1.119 1.614 -2.774
H21 -1.063 -1.099 -3.929
H22 -2.579 -0.325 -3.432
H23 -0.688 -1.869 -1.575
H24 -2.457 -1.862 -1.444

**C#CCO/C=C/C1CC1**

0.552 eV higher:
atom x y z
C1 2.539 -1.553 -1.670
C2 2.330 -1.490 -0.486
C3 2.100 -1.428 0.960
O4 0.760 -1.700 1.325
C5 -0.153 -0.725 1.055
C6 0.050 0.438 0.432
C7 -1.041 1.416 0.201
C8 -1.691 1.496 -1.155
C9 -2.464 0.975 0.025
H10 2.714 -1.607 -2.716
H11 2.694 -2.192 1.455
H12 2.401 -0.451 1.344
H13 -1.124 -1.015 1.426
H14 1.224 0.754 -0.025
H15 -0.910 2.370 0.696
H16 -1.945 2.472 -1.542
H17 -1.370 0.774 -1.891
H18 -2.675 -0.084 0.048
H19 -3.239 1.601 0.439

Relaxed:
atom x y z
C1 2.539 -1.553 -1.670
C2 2.330 -1.490 -0.486
C3 2.100 -1.428 0.960
O4 0.760 -1.700 1.325
C5 -0.153 -0.725 1.055
C6 0.050 0.438 0.432
C7 -1.041 1.416 0.201
C8 -1.691 1.496 -1.155
C9 -2.464 0.975 0.025
H10 2.714 -1.607 -2.716
H11 2.694 -2.192 1.455
H12 2.401 -0.451 1.344
H13 -1.124 -1.015 1.426
H14 1.028 0.701 0.051
H15 -0.910 2.370 0.696
H16 -1.945 2.472 -1.542
H17 -1.370 0.774 -1.891
H18 -2.675 -0.084 0.048
H19 -3.239 1.601 0.439